Calculated enthalpies of isomers (gas phase, 298.15 K)

C9H10O4 (±0.2 kcal/mol):

isomer	enthalpy above the lowest of these (kcal/mol)
CC#C[C@H]1COC(=O)[C@@H]1C(=O)OC	0.0
CC#C[C@H]1COC(=O)[C@H]1C(=O)OC	1.1

C8H10N2O4S2 (±0.3 kcal/mol):

isomer	enthalpy above the lowest of these (kcal/mol)
NS(=O)(=O)[C@H]1C[C@H](C(=O)c2cnco2)CS1	0.0
NS(=O)(=O)[C@H]1C[C@@H](C(=O)c2cnco2)CS1	1.3

C14H25NO4S (±0.9 kcal/mol):

isomer	enthalpy above the lowest of these (kcal/mol)
CC[C@H](C(C)=O)S(=O)(=O)C[C@@](C)(C=O)C1CCNCC1	0.0
C=C[C@]12CCC[C@H]1N[C@H](OCS(C)(=O)=O)CCC[C@H]2O	23.0
ON[C@]12CC[C@H](O)[C@H]1[C@H](SCC1CCCCC1)OCO2	26.2
CN(C)[C@](O)([C@H]1CCO1)[C@]12OCCCC[C@H]1COCS2	51.9

C7H5F3N2O (±0.6 kcal/mol):

isomer	enthalpy above the lowest of these (kcal/mol)
CC(=O)c1nccc(C(F)(F)F)n1	0.0
CC(=O)c1ccc(C(F)(F)F)nn1	18.3